Conformers, calculated (isolated molecules, atoms numbered as in the SMILES, hydrogens last, ±0.004 eV)

NCc1cncc(C(=O)O)c1

conformer: shape | energy above the lowest (eV)
- 1: H12-N1-C2-C3 174°; N1-C2-C3-C4 130°; C6-C7-C8-O9 179°; C7-C8-O10-H18 180° | 0.000
- 2: H12-N1-C2-C3 -68°; N1-C2-C3-C4 132°; C6-C7-C8-O9 -1°; C7-C8-O10-H18 180° | 0.002
- 3: H12-N1-C2-C3 -175°; N1-C2-C3-C4 49°; C6-C7-C8-O9 179°; C7-C8-O10-H18 180° | 0.004
- 4: H12-N1-C2-C3 60°; N1-C2-C3-C4 98°; C6-C7-C8-O9 -179°; C7-C8-O10-H18 -180° | 0.010
- 5: H12-N1-C2-C3 57°; N1-C2-C3-C4 -97°; C6-C7-C8-O9 0°; C7-C8-O10-H18 -180° | 0.024

19
NCc1cncc(C(=O)O)c1 conformer 1, 0.000 eV
N -2.438 -1.476 0.673
C -2.363 -0.188 -0.011
C -0.939 0.126 -0.379
C -0.600 0.528 -1.668
N 0.638 0.837 -2.068
C 1.608 0.745 -1.160
C 1.381 0.343 0.157
C 2.475 0.243 1.151
O 2.327 -0.078 2.303
O 3.681 0.554 0.634
C 0.087 0.027 0.552
H -3.378 -1.644 1.007
H -2.212 -2.226 0.033
H -2.980 -0.122 -0.914
H -2.728 0.572 0.681
H -1.371 0.603 -2.426
H 2.606 0.995 -1.488
H 4.312 0.461 1.358
H -0.107 -0.299 1.564

19
NCc1cncc(C(=O)O)c1 conformer 2, 0.002 eV
N -2.794 -0.374 -0.236
C -1.819 -1.396 0.138
C -0.480 -0.769 0.415
C 0.243 -1.088 1.559
N 1.444 -0.585 1.866
C 1.969 0.285 1.008
C 1.327 0.685 -0.165
C 2.008 1.668 -1.040
O 3.080 2.166 -0.808
O 1.296 1.958 -2.148
C 0.080 0.151 -0.466
H -2.992 0.225 0.555
H -3.667 -0.804 -0.509
H -2.110 -1.997 1.007
H -1.725 -2.082 -0.706
H -0.170 -1.790 2.275
H 2.940 0.696 1.249
H 1.822 2.602 -2.638
H -0.452 0.448 -1.357

19
NCc1cncc(C(=O)O)c1 conformer 3, 0.004 eV
N 1.127 -3.023 -0.074
C -0.154 -2.320 -0.120
C 0.061 -0.846 -0.333
C 0.915 -0.388 -1.342
N 1.145 0.898 -1.606
C 0.518 1.802 -0.848
C -0.346 1.456 0.185
C -1.029 2.466 1.024
O -1.799 2.206 1.915
O -0.705 3.731 0.692
C -0.575 0.106 0.444
H 0.978 -4.021 -0.012
H 1.646 -2.748 0.750
H -0.718 -2.725 -0.962
H -0.772 -2.456 0.774
H 1.442 -1.107 -1.955
H 0.713 2.841 -1.072
H -1.203 4.299 1.292
H -1.244 -0.172 1.248

19
NCc1cncc(C(=O)O)c1 conformer 4, 0.010 eV
N 1.782 -1.443 -2.168
C 1.535 -0.032 -1.874
C 0.863 0.231 -0.551
C 1.604 0.590 0.575
N 1.093 0.786 1.793
C -0.223 0.628 1.933
C -1.062 0.281 0.875
C -2.525 0.118 1.043
O -3.283 -0.190 0.159
O -2.935 0.349 2.305
C -0.508 0.082 -0.384
H 0.908 -1.952 -2.193
H 2.334 -1.858 -1.428
H 2.491 0.490 -1.904
H 0.926 0.375 -2.681
H 2.676 0.730 0.486
H -0.629 0.785 2.922
H -3.891 0.212 2.304
H -1.155 -0.182 -1.211

NCc1cncc(C=O)c1

- 1: H11-N1-C2-C3 174°; N1-C2-C3-C4 -50°; C6-C7-C8-O9 -180° | 0.000
- 2: H11-N1-C2-C3 174°; N1-C2-C3-C4 136°; C6-C7-C8-O9 0° | 0.008
- 3: H11-N1-C2-C3 -58°; N1-C2-C3-C4 99°; C6-C7-C8-O9 -180° | 0.013
- 4: H11-N1-C2-C3 67°; N1-C2-C3-C4 43°; C6-C7-C8-O9 0° | 0.044
- 5: H11-N1-C2-C3 -58°; N1-C2-C3-C4 -96°; C6-C7-C8-O9 0° | 0.049

18
NCc1cncc(C=O)c1 conformer 1, 0.000 eV
N -1.353 -2.515 -0.803
C -1.442 -1.495 0.239
C -0.250 -0.579 0.180
C 1.047 -1.110 0.135
N 2.160 -0.381 0.096
C 2.010 0.948 0.096
C 0.775 1.581 0.133
C 0.702 3.054 0.128
O -0.334 3.679 0.163
C -0.379 0.797 0.174
H -2.099 -3.190 -0.699
H -1.459 -2.094 -1.716
H -1.449 -2.011 1.201
H -2.352 -0.887 0.197
H 1.175 -2.185 0.121
H 2.921 1.534 0.065
H 1.675 3.574 0.090
H -1.347 1.280 0.199

18
NCc1cncc(C=O)c1 conformer 2, 0.008 eV
N 1.724 -0.513 -2.039
C 0.454 -1.162 -1.722
C -0.241 -0.435 -0.603
C -1.603 -0.162 -0.655
N -2.294 0.465 0.307
C -1.616 0.856 1.380
C -0.243 0.643 1.535
C 0.466 1.107 2.746
O -0.063 1.686 3.666
C 0.451 -0.010 0.528
H 2.238 -1.059 -2.717
H 1.558 0.394 -2.455
H 0.679 -2.181 -1.401
H -0.234 -1.240 -2.570
H -2.177 -0.464 -1.524
H -2.167 1.366 2.159
H 1.549 0.889 2.761
H 1.518 -0.180 0.605

18
NCc1cncc(C=O)c1 conformer 3, 0.013 eV
N 2.232 0.455 -1.856
C 2.129 0.272 -0.410
C 0.779 -0.188 0.078
C 0.541 -1.535 0.371
N -0.634 -2.036 0.757
C -1.645 -1.173 0.869
C -1.525 0.189 0.611
C -2.696 1.074 0.769
O -2.675 2.265 0.557
C -0.288 0.688 0.210
H 2.002 -0.408 -2.332
H 1.559 1.142 -2.169
H 2.887 -0.451 -0.108
H 2.385 1.218 0.065
H 1.354 -2.248 0.291
H -2.597 -1.585 1.183
H -3.623 0.574 1.099
H -0.185 1.748 0.013

18
NCc1cncc(C=O)c1 conformer 4, 0.044 eV
N 1.247 0.578 2.654
C 0.852 -0.552 1.819
C 0.463 -0.087 0.440
C 1.225 0.869 -0.236
N 0.957 1.316 -1.467
C -0.112 0.813 -2.081
C -0.946 -0.141 -1.499
C -2.126 -0.664 -2.217
O -2.458 -0.321 -3.328
C -0.649 -0.592 -0.218
H 0.449 1.171 2.842
H 1.594 0.252 3.546
H 0.028 -1.147 2.229
H 1.713 -1.218 1.740
H 2.089 1.297 0.254
H -0.329 1.174 -3.077
H -2.712 -1.418 -1.660
H -1.284 -1.330 0.259

NCc1cncc(CN)c1

- 1: H11-N1-C2-C3 176°; N1-C2-C3-C4 130°; C6-C7-C8-N9 -99°; C7-C8-N9-H19 57° | 0.000
- 2: H11-N1-C2-C3 -65°; N1-C2-C3-C4 124°; C6-C7-C8-N9 123°; C7-C8-N9-H19 178° | 0.002
- 3: H11-N1-C2-C3 177°; N1-C2-C3-C4 132°; C6-C7-C8-N9 -132°; C7-C8-N9-H19 65° | 0.006
- 4: H11-N1-C2-C3 -65°; N1-C2-C3-C4 -49°; C6-C7-C8-N9 -136°; C7-C8-N9-H19 66° | 0.014
- 5: H11-N1-C2-C3 -58°; N1-C2-C3-C4 95°; C6-C7-C8-N9 -95°; C7-C8-N9-H19 58° | 0.028

NCc1cncc(O)c1

- 1: H10-N1-C2-C3 -175°; N1-C2-C3-C4 -140°; C6-C7-O8-H16 0° | 0.000
- 2: H10-N1-C2-C3 -66°; N1-C2-C3-C4 136°; C6-C7-O8-H16 -180° | 0.000
- 3: H10-N1-C2-C3 59°; N1-C2-C3-C4 98°; C6-C7-O8-H16 0° | 0.014
- 4: H10-N1-C2-C3 -175°; N1-C2-C3-C4 43°; C6-C7-O8-H16 1° | 0.028
- 5: H10-N1-C2-C3 -58°; N1-C2-C3-C4 95°; C6-C7-O8-H16 179° | 0.040

17
NCc1cncc(O)c1 conformer 1, 0.000 eV
N 0.588 -2.130 1.434
C 0.680 -0.695 1.693
C 0.284 0.096 0.476
C 0.981 1.248 0.118
N 0.665 2.011 -0.930
C -0.375 1.636 -1.671
C -1.128 0.496 -1.402
O -2.184 0.118 -2.174
C -0.795 -0.290 -0.310
H 0.772 -2.651 2.280
H 1.287 -2.407 0.757
H 1.672 -0.363 2.017
H -0.012 -0.466 2.506
H 1.836 1.568 0.701
H -0.620 2.262 -2.523
H -2.297 0.754 -2.884
H -1.353 -1.187 -0.086

17
NCc1cncc(O)c1 conformer 2, 0.000 eV
N -0.764 -2.300 -0.778
C -1.492 -1.083 -0.420
C -0.533 0.043 -0.141
C -0.759 1.321 -0.634
N 0.050 2.361 -0.403
C 1.133 2.150 0.336
C 1.452 0.901 0.871
O 2.593 0.807 1.607
C 0.608 -0.169 0.630
H -0.288 -2.168 -1.661
H -1.409 -3.068 -0.903
H -2.066 -1.299 0.482
H -2.206 -0.751 -1.181
H -1.629 1.520 -1.248
H 1.789 2.991 0.519
H 2.695 -0.097 1.912
H 0.826 -1.159 1.012

17
NCc1cncc(O)c1 conformer 3, 0.014 eV
N -1.084 1.178 -2.297
C -1.366 1.211 -0.862
C -0.360 0.492 0.000
C 0.662 1.190 0.642
N 1.614 0.609 1.374
C 1.575 -0.716 1.495
C 0.593 -1.505 0.900
O 0.555 -2.858 1.037
C -0.391 -0.890 0.142
H -1.045 0.219 -2.619
H -0.169 1.573 -2.474
H -2.355 0.779 -0.707
H -1.423 2.255 -0.556
H 0.712 2.270 0.564
H 2.355 -1.176 2.093
H 1.290 -3.140 1.586
H -1.164 -1.491 -0.319

17
NCc1cncc(O)c1 conformer 4, 0.028 eV
N 0.570 2.722 -0.272
C -0.151 1.816 0.617
C 0.078 0.379 0.226
C 1.353 -0.077 -0.117
N 1.619 -1.342 -0.438
C 0.608 -2.212 -0.432
C -0.696 -1.855 -0.111
O -1.728 -2.744 -0.111
C -0.966 -0.534 0.222
H 0.473 3.676 0.046
H 0.181 2.678 -1.205
H -1.231 1.996 0.657
H 0.234 1.973 1.626
H 2.182 0.616 -0.138
H 0.843 -3.238 -0.697
H -1.392 -3.613 -0.346
H -1.977 -0.241 0.473

Nc1cncc(C(=O)O)c1

- 1: H11-N1-C2-C3 -158°; C5-C6-C7-O8 179°; C6-C7-O9-H15 -180° | 0.000
- 2: H11-N1-C2-C3 -26°; C5-C6-C7-O8 -1°; C6-C7-O9-H15 180° | 0.021
- 3: H11-N1-C2-C3 -25°; C5-C6-C7-O8 -165°; C6-C7-O9-H15 5° | 0.242
- 4: H11-N1-C2-C3 -24°; C5-C6-C7-O8 27°; C6-C7-O9-H15 9° | 0.305

16
Nc1cncc(C(=O)O)c1 conformer 1, 0.000 eV
N 2.763 0.274 0.515
C 1.373 0.277 0.553
C 0.690 0.709 1.698
N -0.632 0.689 1.835
C -1.358 0.224 0.815
C -0.776 -0.228 -0.366
C -1.578 -0.744 -1.500
O -1.116 -1.124 -2.546
O -2.901 -0.751 -1.247
C 0.607 -0.202 -0.502
H 3.160 0.298 -0.408
H 3.203 0.938 1.129
H 1.254 1.087 2.544
H -2.430 0.214 0.942
H -3.320 -1.106 -2.041
H 1.058 -0.555 -1.420

16
Nc1cncc(C(=O)O)c1 conformer 2, 0.021 eV
N 0.073 -2.723 -0.220
C 0.401 -1.371 -0.190
C 1.723 -0.951 -0.374
N 2.124 0.316 -0.302
C 1.206 1.244 -0.036
C -0.137 0.932 0.164
C -1.083 2.034 0.453
O -0.781 3.196 0.542
O -2.354 1.603 0.609
C -0.549 -0.394 0.088
H 0.702 -3.294 -0.759
H -0.888 -2.916 -0.447
H 2.491 -1.686 -0.589
H 1.534 2.272 0.022
H -2.878 2.392 0.795
H -1.586 -0.654 0.245

16
Nc1cncc(C(=O)O)c1 conformer 3, 0.242 eV
N 2.109 0.206 -1.806
C 0.967 -0.098 -1.081
C 0.072 -1.078 -1.535
N -1.073 -1.377 -0.934
C -1.385 -0.707 0.177
C -0.564 0.275 0.723
C -0.893 1.037 1.966
O -0.324 2.044 2.281
O -1.874 0.540 2.748
C 0.626 0.590 0.076
H 2.446 -0.528 -2.405
H 2.849 0.639 -1.280
H 0.303 -1.638 -2.435
H -2.344 -0.964 0.613
H -2.173 -0.308 2.408
H 1.257 1.368 0.484

16
Nc1cncc(C(=O)O)c1 conformer 4, 0.305 eV
N 0.445 -1.750 -1.938
C -0.065 -1.048 -0.852
C -1.286 -1.411 -0.272
N -1.851 -0.766 0.744
C -1.215 0.295 1.242
C -0.006 0.755 0.727
C 0.612 1.959 1.357
O 0.424 2.277 2.496
O 1.415 2.706 0.563
C 0.579 0.072 -0.335
H 0.111 -2.696 -2.020
H 1.445 -1.702 -2.043
H -1.822 -2.273 -0.655
H -1.675 0.808 2.074
H 1.350 2.400 -0.346
H 1.537 0.373 -0.742

Nc1cncc(S)c1

- 1: H9-N1-C2-C3 -24°; C5-C6-S7-H13 1° | 0.000
- 2: H9-N1-C2-C3 26°; C5-C6-S7-H13 -151° | 0.027

14
Nc1cncc(S)c1 conformer 1, 0.000 eV
N 1.921 1.321 0.799
C 0.930 0.540 0.211
C 1.120 -0.022 -1.056
N 0.190 -0.730 -1.689
C -0.984 -0.914 -1.091
C -1.274 -0.396 0.171
S -2.826 -0.642 0.965
C -0.300 0.344 0.830
H 2.851 1.137 0.462
H 1.891 1.355 1.803
H 2.064 0.113 -1.571
H -1.720 -1.497 -1.632
H -3.369 -1.377 -0.010
H -0.494 0.767 1.808

14
Nc1cncc(S)c1 conformer 2, 0.027 eV
N -1.248 0.753 1.845
C -0.397 0.177 0.905
C 0.613 -0.705 1.304
N 1.419 -1.333 0.455
C 1.265 -1.102 -0.850
C 0.283 -0.250 -1.350
S 0.140 -0.078 -3.102
C -0.568 0.392 -0.459
H -0.856 0.831 2.769
H -1.680 1.613 1.552
H 0.767 -0.906 2.358
H 1.948 -1.607 -1.521
H -0.327 1.175 -3.091
H -1.358 1.040 -0.816